Bond dissociation enthalpies, calculated (gas phase, 298.15 K, machine-learned potential, ±2 kJ/mol):

**FC(F)(F)c1nc(C2CC2)c[nH]1**

bond: radicals formed; bond dissociation enthalpy (kJ/mol)
N-H: FC(F)(F)C1=NC(C2CC2)=C[N]1 + [H]; 380
C-H: FC(F)(F)c1nc([C]2CC2)c[nH]1 + [H]; 417
C-H: FC(F)(F)c1nc(C2[CH]C2)c[nH]1 + [H]; 448
C-C: F[C](F)F + [c]1nc(C2CC2)c[nH]1; 463
C-F: [F] + F[C](F)c1nc(C2CC2)c[nH]1; 492
C-C: FC(F)(F)c1n[c]c[nH]1 + [CH]1CC1; 496
C-H: FC(F)(F)c1nc(C2CC2)[c][nH]1 + [H]; 504

**CCCC(=O)OC(C)CCc1ccccc1**

C-C: [CH2]C(C)OC(=O)CCC + [CH2]c1ccccc1; 332
C-C: [CH2]C + [CH2]C(=O)OC(C)CCc1ccccc1; 363
C-H: CCCC(=O)OC(C)C[CH]c1ccccc1 + [H]; 370
C-C: [CH3] + [CH2]CC(=O)OC(C)CCc1ccccc1; 374
C-C: CCCC(=O)O[CH]CCc1ccccc1 + [CH3]; 377
C-C: C[CH]OC(=O)CCC + [CH2]Cc1ccccc1; 377
C-O: CCCC([O])=O + C[CH]CCc1ccccc1; 383
C-C: [CH2]CC + CC(CCc1ccccc1)O[C]=O; 388
C-H: CC[CH]C(=O)OC(C)CCc1ccccc1 + [H]; 393
C-H: C[CH]CC(=O)OC(C)CCc1ccccc1 + [H]; 411
C-H: CCCC(=O)O[C](C)CCc1ccccc1 + [H]; 413
C-H: CCCC(=O)OC(C)[CH]Cc1ccccc1 + [H]; 418
C-O: CCC[C]=O + CC([O])CCc1ccccc1; 423
C-H: [CH2]CCC(=O)OC(C)CCc1ccccc1 + [H]; 423
C-H: [CH2]C(CCc1ccccc1)OC(=O)CCC + [H]; 430
C-C: [CH2]CC(C)OC(=O)CCC + [c]1ccccc1; 434
C-H: CCCC(=O)OC(C)CCc1[c]cccc1 + [H]; 470
C-H: CCCC(=O)OC(C)CCc1c[c]ccc1 + [H]; 470
C-H: CCCC(=O)OC(C)CCc1cc[c]cc1 + [H]; 472

**CC(C)C1CCCCC1C#N**

C-C: [CH3] + C[CH]C1CCCCC1C#N; 366
C-C: C[CH]C + N#CC1[CH]CCCC1; 366
C-H: CC(C)C1CCCC[C]1C#N + [H]; 379
C-H: C[C](C)C1CCCCC1C#N + [H]; 402
C-H: CC(C)[C]1CCCCC1C#N + [H]; 410
C-H: CC(C)C1C[CH]CCC1C#N + [H]; 414
C-H: CC(C)C1[CH]CCCC1C#N + [H]; 415
C-H: CC(C)C1CC[CH]CC1C#N + [H]; 416
C-H: CC(C)C1CCC[CH]C1C#N + [H]; 420
C-H: [CH2]C(C)C1CCCCC1C#N + [H]; 425
C-C: CC(C)C1[CH]CCCC1 + [C]#N; 506

**CC(=O)OC1CCC(=O)C(CN)C1**

C-C: CC(=O)OC1C[CH]C(=O)CC1 + [CH2]N; 316
C-N: [CH2]C1CC(OC(C)=O)CCC1=O + [NH2]; 365
C-H: CC(=O)OC1CCC(=O)[C](CN)C1 + [H]; 378
C-O: CC([O])=O + NCC1C[CH]CCC1=O; 379
C-H: CC(=O)OC1C[CH]C(=O)C(CN)C1 + [H]; 386
C-H: CC(=O)OC1CCC(=O)C([CH]N)C1 + [H]; 386
C-C: [CH3] + NCC1CC(O[C]=O)CCC1=O; 392
C-H: [CH2]C(=O)OC1CCC(=O)C(CN)C1 + [H]; 414
C-H: CC(=O)OC1[CH]C(CN)C(=O)CC1 + [H]; 417
C-H: CC(=O)O[C]1CCC(=O)C(CN)C1 + [H]; 418
C-H: CC(=O)OC1[CH]CC(=O)C(CN)C1 + [H]; 419
C-O: C[C]=O + NCC1CC([O])CCC1=O; 421
N-H: CC(=O)OC1CCC(=O)C(C[NH])C1 + [H]; 423

**Cc1ccc(C=C=O)cc1**

C-H: [CH2]c1ccc(C=C=O)cc1 + [H]; 369
C-H: Cc1ccc([C]=C=O)cc1 + [H]; 398
C-C: [CH3] + O=C=Cc1cc[c]cc1; 434
C-C: Cc1cc[c]cc1 + [CH]=C=O; 453
C-H: Cc1[c]cc(C=C=O)cc1 + [H]; 471
C-H: Cc1c[c]c(C=C=O)cc1 + [H]; 471

**COC1C(=O)OCC1CCO**

C-O: C[O] + O=C1[CH]C(CCO)CO1; 344
C-O: [CH3] + [O]C1C(=O)OCC1CCO; 363
C-H: CO[C]1C(=O)OCC1CCO + [H]; 369
C-C: [CH2]C1COC(=O)C1OC + [CH2]O; 374
C-C: COC1[CH]COC1=O + [CH2]CO; 389
C-H: COC1C(=O)OCC1C[CH]O + [H]; 395
C-O: [CH2]CC1COC(=O)C1OC + [OH]; 404
C-H: COC1[C](CCO)COC1=O + [H]; 408
C-H: COC1C(=O)O[CH]C1CCO + [H]; 412
C-H: [CH2]OC1C(=O)OCC1CCO + [H]; 412
C-H: COC1C(=O)OCC1[CH]CO + [H]; 418
O-H: COC1C(=O)OCC1CC[O] + [H]; 448

**CC(=O)OCC(=C=O)C(C)C**

C-O: CC([O])=O + [CH2]C(=C=O)C(C)C; 326
C-C: C[CH]C(=C=O)COC(C)=O + [CH3]; 331
C-H: C[C](C)C(=C=O)COC(C)=O + [H]; 374
C-C: [CH2]OC(C)=O + CC(C)[C]=C=O; 376
C-C: CC(=O)OC[C]=C=O + C[CH]C; 376
C-H: CC(=O)O[CH]C(=C=O)C(C)C + [H]; 376
C-C: [CH3] + CC(C)C(=C=O)CO[C]=O; 393
C-H: [CH2]C(=O)OCC(=C=O)C(C)C + [H]; 412
C-O: C[C]=O + CC(C)C(=C=O)C[O]; 420
C-H: [CH2]C(C)C(=C=O)COC(C)=O + [H]; 428

**C=CCOC(=O)CCC#N**

C-O: [CH2]C=C + N#CCCC([O])=O; 318
C-C: [CH2]C(=O)OCC=C + [CH2]C#N; 332
C-H: C=C[CH]OC(=O)CCC#N + [H]; 350
C-H: C=CCOC(=O)C[CH]C#N + [H]; 391
C-C: C=CCO[C]=O + [CH2]CC#N; 395
C-H: C=CCOC(=O)[CH]CC#N + [H]; 402
C-C: [CH]=C + [CH2]OC(=O)CCC#N; 418
C-O: C=CC[O] + N#CCC[C]=O; 423
C-H: C=[C]COC(=O)CCC#N + [H]; 461
C-H: [CH]=CCOC(=O)CCC#N + [H]; 468
C-C: [CH2]CC(=O)OCC=C + [C]#N; 504